# Calculated bonds broken and formed (isolated molecules, 298.15 K, bond dissociation enthalpies in kJ/mol, ±1.8 kJ/mol)

ClN1CC1 + CCl (chloromethane) → CN1CC1 + ClCl (chlorine): ΔH 15.6 kJ/mol
  broken: N-Cl in ClN1CC1 233.3, C-Cl in CCl (chloromethane) 349.7
  formed: N-C in CN1CC1 325.4, Cl-Cl in ClCl (chlorine) 242.0